Calculated tautomers (isolated molecules, 298.15 K, from a machine-learned potential, ±1.9 kJ/mol)

tautomer A                 tautomer B                 ΔH (A to B) (kJ/mol)  ΔG (A to B) (kJ/mol)
Cc1cccc2ccc(S)cc12         Cc1cccc2c1CC(=S)C=C2       64.0                  64.0
COC(=O)CN=C=O              COC(O)=CN=C=O              97.6                  99.7
CNC(=O)C(CCl)[N+](=O)[O-]  CNC(=O)C(CCl)=[N+]([O-])O  30.3                  31.5
CNC(=O)C(CCl)[N+](=O)[O-]  CNC(O)=C(CCl)[N+](=O)[O-]  27.1                  32.0
CNC(=O)C(CCl)[N+](=O)[O-]  CN=C(O)C(CCl)=[N+]([O-])O  77.9                  82.4
CNC(=O)C(CCl)[N+](=O)[O-]  CN=C(O)C(CCl)[N+](=O)[O-]  58.3                  60.3